## Computed bond lengths and angles (gas phase, atoms numbered as in the SMILES, hydrogens last)

### O=C(/C=C/CCl)C[C@@H]1CO1

bond,length (Å)
O1=C2,1.217
C2-C3,1.477
C3=C4,1.337
C4-C5,1.486
C5-Cl6,1.793
C2-C7,1.518
C7-C8,1.506
C8-C9,1.460
C9-O10,1.433
O10-C8,1.431

angle,value (degrees)
O1-C2-C3,119.8
O1-C2-C7,120.0
C3-C2-C7,120.2
C2-C3-C4,124.5
C3-C4-C5,122.6
C4-C5-Cl6,109.8
C2-C7-C8,111.2
C7-C8-C9,121.1
C7-C8-O10,116.5
C9-C8-O10,59.4
C8-C9-O10,59.3
C9-O10-C8,61.3

### CC[Si@@](C)(/C=C(/C[C@H](O)Cl)c1nnns1)CNOC

bond,length (Å)
C1-C2,1.532
C2-Si3,1.870
Si3-C4,1.871
Si3-C5,1.884
C5=C6,1.345
C6-C7,1.508
C7-C8,1.515
C8-O9,1.384
C8-Cl10,1.810
C6-C11,1.465
C11:N12,1.313
N12:N13,1.350
N13:N14,1.279
N14:S15,1.676
Si3-C16,1.888
C16-N17,1.467
N17-O18,1.439
O18-C19,1.412
S15:C11,1.700

angle,value (degrees)
C1-C2-Si3,113.8
C2-Si3-C4,110.2
C2-Si3-C5,110.0
C2-Si3-C16,110.0
C4-Si3-C5,103.7
C4-Si3-C16,106.4
C5-Si3-C16,116.2
Si3-C5-C6,132.5
C5-C6-C7,121.7
C5-C6-C11,120.6
C7-C6-C11,117.7
C6-C7-C8,112.9
C7-C8-O9,107.8
C7-C8-Cl10,110.7

### O=C(c1ccncn1)n1nnnc1C(F)F

bond,length (Å)
O1=C2,1.196
C2-C3,1.495
C3:C4,1.385
C4:C5,1.389
C5:N6,1.333
N6:C7,1.334
C7:N8,1.332
C2-N9,1.427
N9:N10,1.360
N10:N11,1.277
N11:N12,1.370
N12:C13,1.303
C13-C14,1.496
C14-F15,1.347
C14-F16,1.351
N8:C3,1.332
C13:N9,1.356

angle,value (degrees)
O1-C2-C3,123.9
O1-C2-N9,120.4
C3-C2-N9,115.6
C2-C3-C4,119.0
C2-C3-N8,117.6
C4-C3-N8,123.3
C3-C4-C5,115.8
C4-C5-N6,122.3
C5-N6-C7,116.2
N6-C7-N8,126.9
C7-N8-C3,115.4
C2-N9-N10,121.7
C2-N9-C13,130.8
N10-N9-C13,107.3

### C[C@@H]1CCCN1

bond,length (Å)
C1-C2,1.513
C2-C3,1.531
C3-C4,1.545
C4-C5,1.533
C5-N6,1.460
N6-C2,1.462

angle,value (degrees)
C1-C2-C3,114.5
C1-C2-N6,112.0
C3-C2-N6,101.8
C2-C3-C4,104.8
C3-C4-C5,104.2
C4-C5-N6,102.7
C5-N6-C2,104.5

### C=Cc1cc(OC(C)=O)on1

bond,length (Å)
C1=C2,1.334
C2-C3,1.456
C3:C4,1.427
C4:C5,1.353
C5-O6,1.349
O6-C7,1.376
C7-C8,1.494
C7=O9,1.194
C5:O10,1.335
O10:N11,1.399
N11:C3,1.314

angle,value (degrees)
C1-C2-C3,123.6
C2-C3-C4,129.1
C2-C3-N11,118.7
C4-C3-N11,112.1
C3-C4-C5,102.2
C4-C5-O6,136.7
C4-C5-O10,112.1
O6-C5-O10,111.2
C5-O6-C7,119.4
O6-C7-C8,109.4
O6-C7-O9,123.5
C8-C7-O9,127.2
C5-O10-N11,107.8
O10-N11-C3,105.7

### CC(=O)OCC#CCO

bond,length (Å)
C1-C2,1.498
C2=O3,1.202
C2-O4,1.352
O4-C5,1.435
C5-C6,1.458
C6#C7,1.206
C7-C8,1.463
C8-O9,1.417

angle,value (degrees)
C1-C2-O3,125.9
C1-C2-O4,110.8
O3-C2-O4,123.3
C2-O4-C5,114.7
O4-C5-C6,112.0
C5-C6-C7,179.7
C6-C7-C8,175.6
C7-C8-O9,112.6